## Deprotonation enthalpies, computed (isolated molecules, 298.15 K, machine-learned potential, ±0.5 kcal/mol)

### C#CCC#CCC#C

ion formed      atom  deprotonation enthalpy (kcal/mol)
[C-]#CCC#CCC#C  C     376.3

### C#CCC#CCC(C)=O

ion formed           atom  deprotonation enthalpy (kcal/mol)
C#CCC#C[CH-]C(C)=O   C     349.7
C#CCC#CCC([CH2-])=O  C     363.5
[C-]#CCC#CCC(C)=O    C     371.3

### C#CCC#CCC=C

ion formed      atom  deprotonation enthalpy (kcal/mol)
[C-]#CCC#CCC=C  C     376.4

### C#CCC#CCF

ion formed    atom  deprotonation enthalpy (kcal/mol)
[C-]#CCC#CCF  C     373.8